**Conformers, calculated (gas phase, atoms numbered as in the SMILES, hydrogens last, from a machine-learned potential, ±0.4 kJ/mol)**

**CN[C@H](N[C@@H]1CCO[C@H](C(N)=O)C1)n1cccn1**

conformer,shape,relative energy (kJ/mol)
1,C1-N2-C3-N4 -66°; N2-C3-N4-C5 -178°; C3-N4-C5-C6 -149°; O8-C9-C10-N11 -1°; C9-C10-N11-H31 2°; N4 on C5 equatorial; C10 on C9 equatorial,0.00
2,C1-N2-C3-N4 -59°; N2-C3-N4-C5 178°; C3-N4-C5-C6 -74°; O8-C9-C10-N11 0°; C9-C10-N11-H31 179°; N4 on C5 equatorial; C10 on C9 equatorial,2.05
3,C1-N2-C3-N4 178°; N2-C3-N4-C5 68°; C3-N4-C5-C6 -97°; O8-C9-C10-N11 1°; C9-C10-N11-H31 0°; N4 on C5 equatorial; C10 on C9 equatorial,2.64
4,C1-N2-C3-N4 59°; N2-C3-N4-C5 166°; C3-N4-C5-C6 -80°; O8-C9-C10-N11 -1°; C9-C10-N11-H31 179°; N4 on C5 equatorial; C10 on C9 equatorial,5.72
5,C1-N2-C3-N4 -175°; N2-C3-N4-C5 61°; C3-N4-C5-C6 -168°; O8-C9-C10-N11 14°; C9-C10-N11-H31 -171°,6.04

**CN[C@H](N[C@@H]1CCO[C@@H](C(N)=O)C1)n1cccn1**

conformer,shape,relative energy (kJ/mol)
1,C1-N2-C3-N4 -72°; N2-C3-N4-C5 170°; C3-N4-C5-C6 -164°; O8-C9-C10-N11 -32°; C9-C10-N11-H31 5°; N4 on C5 equatorial; C10 on C9 axial,0.00
2,C1-N2-C3-N4 -178°; N2-C3-N4-C5 -171°; C3-N4-C5-C6 -65°; O8-C9-C10-N11 -26°; C9-C10-N11-H31 -177°; N4 on C5 equatorial; C10 on C9 axial,3.25
3,C1-N2-C3-N4 58°; N2-C3-N4-C5 165°; C3-N4-C5-C6 -81°; O8-C9-C10-N11 -24°; C9-C10-N11-H31 -172°; N4 on C5 equatorial; C10 on C9 axial,5.56
4,C1-N2-C3-N4 176°; N2-C3-N4-C5 67°; C3-N4-C5-C6 35°; O8-C9-C10-N11 -29°; C9-C10-N11-H31 -176°; N4 on C5 equatorial; C10 on C9 axial,6.43
5,C1-N2-C3-N4 -179°; N2-C3-N4-C5 70°; C3-N4-C5-C6 33°; O8-C9-C10-N11 -29°; C9-C10-N11-H31 3°; N4 on C5 equatorial; C10 on C9 axial,12.22

**CN[C@H](N[C@H]1CSc2ccsc2C1)c1ccccc1N(C)C**

conformer,shape,relative energy (kJ/mol)
1,C1-N2-C3-N4 68°; N2-C3-N4-C5 59°; C3-N4-C5-C6 51°; N2-C3-C14-C15 98°; C18-C19-N20-C21 -29°,0.00
2,C1-N2-C3-N4 -64°; N2-C3-N4-C5 -179°; C3-N4-C5-C6 175°; N2-C3-C14-C15 -116°; C18-C19-N20-C21 -60°,9.17
3,C1-N2-C3-N4 65°; N2-C3-N4-C5 160°; C3-N4-C5-C6 86°; N2-C3-C14-C15 82°; C18-C19-N20-C21 -111°,9.36
4,C1-N2-C3-N4 -64°; N2-C3-N4-C5 174°; C3-N4-C5-C6 -179°; N2-C3-C14-C15 -125°; C18-C19-N20-C21 -83°,10.54
5,C1-N2-C3-N4 71°; N2-C3-N4-C5 69°; C3-N4-C5-C6 175°; N2-C3-C14-C15 -85°; C18-C19-N20-C21 47°,12.10

**CN[C@H](N[C@@H]1CSc2ccsc2C1)c1ccccc1N(C)C**

conformer,shape,relative energy (kJ/mol)
1,C1-N2-C3-N4 -168°; N2-C3-N4-C5 177°; C3-N4-C5-C6 -81°; N2-C3-C14-C15 -108°; C18-C19-N20-C21 92°,0.00
2,C1-N2-C3-N4 -69°; N2-C3-N4-C5 -67°; C3-N4-C5-C6 -170°; N2-C3-C14-C15 39°; C18-C19-N20-C21 109°,0.59
3,C1-N2-C3-N4 -69°; N2-C3-N4-C5 178°; C3-N4-C5-C6 -63°; N2-C3-C14-C15 -99°; C18-C19-N20-C21 -25°,6.30
4,C1-N2-C3-N4 -173°; N2-C3-N4-C5 78°; C3-N4-C5-C6 -94°; N2-C3-C14-C15 22°; C18-C19-N20-C21 -95°,6.59
5,C1-N2-C3-N4 -169°; N2-C3-N4-C5 174°; C3-N4-C5-C6 70°; N2-C3-C14-C15 47°; C18-C19-N20-C21 -99°,6.64

**CN[C@H](NN)[C@H](C)c1nonc1[P@@](C)[C@H](Cl)NC(C)=O**

conformer,shape,relative energy (kJ/mol)
1,C1-N2-C3-N4 -80°; N2-C3-N4-N5 -55°; C3-N4-N5-H27 -84°; N2-C3-C6-C7 -80°; C3-C6-C8-N9 -127°,0.00
2,C1-N2-C3-N4 71°; N2-C3-N4-N5 68°; C3-N4-N5-H27 37°; N2-C3-C6-C7 -56°; C3-C6-C8-N9 67°; hydrogen bond N17-H···N11 2.29 Å,17.02
3,C1-N2-C3-N4 60°; N2-C3-N4-N5 59°; C3-N4-N5-H27 89°; N2-C3-C6-C7 -59°; C3-C6-C8-N9 -128°; hydrogen bond N5-H···O20 2.30 Å,19.76
4,C1-N2-C3-N4 -168°; N2-C3-N4-N5 156°; C3-N4-N5-H27 -61°; N2-C3-C6-C7 -160°; C3-C6-C8-N9 -67°; hydrogen bond N2-H···N9 2.29 Å; hydrogen bond N5-H···O20 2.05 Å,20.61
5,C1-N2-C3-N4 72°; N2-C3-N4-N5 51°; C3-N4-N5-H27 90°; N2-C3-C6-C7 80°; C3-C6-C8-N9 103°; hydrogen bond N5-H···N2 2.29 Å,23.69